Conformers of CC(=O)/C=C(/O)Cc1ccc(Cl)cc1, calculated (gas phase, atoms numbered as in the SMILES, hydrogens last, machine-learned potential, ±0.1 kcal/mol)

conformer  shape                                                                     relative energy (kcal/mol)
1          C1-C2-C4-C5 175°; C4-C5-O6-H19 -3°; C4-C5-C7-C8 98°; C5-C7-C8-C9 -96°     0.00
2          C1-C2-C4-C5 -177°; C4-C5-O6-H19 169°; C4-C5-C7-C8 -119°; C5-C7-C8-C9 71°  0.86
3          C1-C2-C4-C5 176°; C4-C5-O6-H19 175°; C4-C5-C7-C8 -162°; C5-C7-C8-C9 88°   1.00